**Computed electron affinities of radicals (isolated molecules, 298.15 K, machine-learned potential, ±0.02 eV)**

radical	anion	electron affinity (eV)
[C]#CC1CCC=C1CC#N	[C-]#CC1CCC=C1CC#N	3.381
C#CC1CCC=C1[CH]C#N	C#CC1CCC=C1[CH-]C#N	1.768
C[CH]C(=O)Nc1cccc(C(C)C)c1	C[CH-]C(=O)Nc1cccc(C(C)C)c1	1.695
CCC(=O)[N]c1cccc(C(C)C)c1	CCC(=O)[N-]c1cccc(C(C)C)c1	2.659
[O]C1CCCC(C2CC2)O1	[O-]C1CCCC(C2CC2)O1	2.436
[CH2]C(=O)OC(=O)C=O	[CH2-]C(=O)OC(=O)C=O	2.893
[CH2]S(=O)(=O)c1cnccc1F	[CH2-]S(=O)(=O)c1cnccc1F	2.703
[O]OCC(=O)CC1CC1	O=C(CO[O-])CC1CC1	1.937
O=C([CH]C1CC1)COO	O=C([CH-]C1CC1)COO	2.305